**Bonds broken and formed (calculated, isolated molecules, 298.15 K, bond dissociation enthalpies in kJ/mol, ±2 kJ/mol)**

FC(F)c1cocn1 + BrBr (bromine) -> FC(F)Br + Brc1cocn1; broken C-C in FC(F)c1cocn1 464.7, Br-Br in BrBr (bromine) 192.5; formed C-Br in FC(F)Br 292.7, C-Br in Brc1cocn1 356.1; ΔH 657.2 - 648.8 = 8.4 kJ/mol